Distorted molecules: calculated positions (bohr) and forces (hartree/bohr, ±0.00018); atoms in the order of the SMILES, hydrogens last

# C[Si](C)(C)/C=C\c1cccc(CO)c1

Energy above the relaxed shape: 0.0147 hartree

atom  x (bohr)  y (bohr)  z (bohr)  Fx (hartree/bohr)  Fy (hartree/bohr)  Fz (hartree/bohr)
C1    -1.734    1.912     -3.148    -0.0043            -0.0200            0.0078
Si2   -2.076    3.485     -0.058    -0.0196            0.0002             0.0091
C3    0.790     5.230     0.825     0.0216             -0.0075            0.0211
C4    -4.813    5.793     -0.322    0.0159             -0.0117            -0.0024
C5    -3.097    1.310     2.578     -0.0002            -0.0132            -0.0094
C6    -2.687    -1.194    2.957     -0.0135            0.0053             0.0230
C7    -0.905    -2.835    1.642     0.0337             0.0249             -0.0139
C8    -1.413    -5.318    1.158     -0.0382            -0.0139            0.0106
C9    0.237     -6.805    -0.193    0.0140             -0.0134            -0.0024
C10   2.565     -5.873    -0.983    0.0026             0.0035             -0.0034
C11   3.252     -3.319    -0.480    -0.0443            -0.0450            -0.0023
C12   5.631     -2.323    -1.387    0.0206             0.0098             -0.0152
O13   6.578     -0.428    0.176     0.0135             0.0215             0.0122
C14   1.472     -1.889    0.763     -0.0084            0.0309             0.0259
H15   -0.111    0.673     -3.248    0.0049             -0.0015            -0.0003
H16   -3.374    0.755     -3.619    -0.0019            0.0002             0.0025
H17   -1.581    3.294     -4.581    0.0038             0.0174             -0.0174
H18   0.624     6.052     2.740     -0.0012            -0.0024            -0.0092
H19   2.559     4.091     0.849     -0.0128            0.0041             -0.0012
H20   1.121     6.731     -0.481    0.0020             0.0143             -0.0099
H21   -5.098    6.780     1.418     -0.0040            0.0043             0.0142
H22   -6.524    4.815     -0.842    -0.0070            -0.0033            -0.0006
H23   -4.455    7.227     -1.716    0.0028             0.0058             -0.0099
H24   -4.565    2.126     3.760     0.0017             0.0002             0.0036
H25   -3.757    -2.150    4.521     0.0086             0.0084             -0.0171
H26   -3.264    -6.066    1.824     0.0174             0.0023             -0.0065
H27   -0.235    -8.780    -0.488    0.0015             0.0032             -0.0029
H28   3.829     -7.152    -2.014    -0.0026            0.0081             0.0053
H29   5.393     -1.409    -3.261    0.0018             -0.0059            0.0095
H30   6.983     -3.861    -1.604    0.0025             -0.0018            -0.0026
H31   6.791     -0.965    1.909     -0.0036            -0.0049            -0.0102
H32   2.002     0.082     1.316     -0.0070            -0.0199            -0.0080

# C#C/C=C/C=C/c1ccc(Cl)cc1

Energy above the relaxed shape: 0.2086 hartree

atom  x (bohr)  y (bohr)  z (bohr)  Fx (hartree/bohr)  Fy (hartree/bohr)  Fz (hartree/bohr)
C1    -5.998    4.764     -8.662    0.0317             -0.0271            0.0414
C2    -4.796    3.374     -7.181    -0.0494            0.0703             -0.0495
C3    -3.465    1.965     -5.478    0.0278             -0.1213            -0.0459
C4    -2.535    2.319     -3.181    0.0083             -0.0087            -0.0045
C5    -1.032    0.325     -1.842    -0.0631            0.2113             0.0875
C6    -0.346    1.104     0.514     0.0373             -0.0037            0.0242
C7    1.311     -0.730    2.111     -0.0664            0.3347             0.0789
C8    2.370     0.555     4.422     -0.0649            0.0143             -0.0193
C9    3.443     -0.956    6.139     0.0202             -0.0084            0.0169
C10   3.806     -3.506    5.539     0.0205             -0.0524            -0.0273
Cl11  5.966     -5.441    7.466     -0.0265            0.0215             -0.0128
C12   3.011     -4.592    3.283     0.0075             0.0040             -0.0245
C13   1.685     -2.765    1.290     0.1234             -0.2673            0.0876
H14   -6.846    6.355     -9.585    0.0005             -0.0097            -0.0022
H15   -2.980    -0.343    -6.515    -0.0141            0.0687             0.0339
H16   -2.905    4.233     -2.520    0.0076             -0.0074            0.0166
H17   -0.627    -1.185    -2.664    0.0325             -0.1323            -0.0666
H18   -0.530    3.164     1.452     -0.0062            -0.0516            -0.0328
H19   1.533     2.563     4.957     0.0278             -0.0447            -0.0159
H20   4.194     -0.411    7.925     0.0006             0.0120             0.0095
H21   3.539     -6.699    2.812     -0.0137            0.0488             0.0092
H22   1.230     -3.796    -0.120    -0.0413            -0.0510            -0.1045

# C=C[C@@H](CCO)N/C=C\S(C)(=O)=O

Energy above the relaxed shape: 0.0189 hartree

atom  x (bohr)  y (bohr)  z (bohr)  Fx (hartree/bohr)  Fy (hartree/bohr)  Fz (hartree/bohr)
C1    -0.716    -0.485    -5.922    -0.0583            -0.0496            -0.0201
C2    0.965     0.992     -5.048    0.0737             0.0864             0.0066
C3    1.738     1.351     -2.322    0.0056             0.0005             0.0035
C4    1.585     4.179     -1.452    0.0374             -0.0323            -0.0178
C5    2.382     4.459     1.233     0.0198             0.0143             0.0112
O6    4.890     3.460     1.592     -0.0006            0.0010             -0.0005
N7    0.246     -0.229    -0.698    -0.0041            -0.0075            0.0105
C8    1.264     -1.583    1.239     -0.0021            0.0183             -0.0241
C9    0.081     -2.723    3.160     -0.0244            0.0021             -0.0008
S10   -3.143    -2.628    3.662     -0.0018            0.0272             -0.0304
C11   -4.346    -5.394    2.343     0.0033             -0.0342            0.0530
O12   -3.644    -2.646    6.288     -0.0022            -0.0041            0.0232
O13   -4.229    -0.595    2.142     0.0095             -0.0109            0.0065
H14   -1.196    -0.506    -7.920    0.0002             -0.0020            0.0057
H15   -1.767    -1.706    -4.619    0.0035             0.0012             -0.0097
H16   1.950     2.418     -6.374    -0.0142            -0.0264            0.0203
H17   3.707     0.728     -2.054    -0.0047            0.0046             -0.0045
H18   -0.270    4.841     -1.694    -0.0261            0.0112             -0.0037
H19   2.891     5.224     -2.680    -0.0054            0.0020             0.0025
H20   1.129     3.523     2.499     -0.0141            -0.0089            0.0089
H21   2.365     6.468     1.697     0.0002             0.0010             0.0018
H22   5.430     3.702     3.327     -0.0080            0.0005             -0.0108
H23   -1.615    0.203     -0.618    -0.0002            -0.0043            0.0061
H24   3.293     -1.681    1.130     0.0051             -0.0020            0.0017
H25   1.058     -3.736    4.546     0.0150             -0.0121            0.0161
H26   -3.599    -7.098    3.420     -0.0058            0.0229             -0.0147
H27   -3.889    -5.499    0.444     0.0074             -0.0015            -0.0373
H28   -6.350    -5.337    2.689     -0.0086            0.0023             -0.0030

# CC(=O)C[C@@H]1O[C@H]1[C@@H]1CO1

Energy above the relaxed shape: 0.1333 hartree

atom  x (bohr)  y (bohr)  z (bohr)  Fx (hartree/bohr)  Fy (hartree/bohr)  Fz (hartree/bohr)
C1    5.776     0.193     2.640     0.0138             -0.1757            -0.0517
C2    3.377     0.142     1.291     0.0549             0.0105             -0.1632
O3    3.232     0.083     -1.151    0.0297             -0.0034            0.0575
C4    1.092     0.328     2.315     -0.1417            0.0959             0.1350
C5    -1.418    1.179     1.066     0.0218             -0.1271            0.0248
O6    -3.781    0.248     2.311     0.0351             0.0202             -0.0112
C7    -2.836    -0.966    0.066     -0.0593            -0.0338            -0.0277
C8    -4.579    -0.700    -2.308    0.1233             0.0634             -0.0022
C9    -3.038    -0.041    -4.666    0.0021             0.0039             0.0326
O10   -4.288    1.915     -3.313    -0.0330            -0.0241            -0.0009
H11   5.945     1.737     3.621     0.0226             0.0866             0.0530
H12   7.197     -0.432    1.015     -0.0196            0.0254             0.0449
H13   5.659     -1.699    4.129     0.0065             0.0559             -0.0374
H14   0.669     -1.216    3.431     -0.0109            -0.0433            0.0225
H15   1.049     1.827     4.109     0.0149             -0.0300            -0.0351
H16   -1.338    2.733     0.030     -0.0100            0.0739             -0.0364
H17   -2.487    -3.077    0.291     0.0124             0.0310             0.0052
H18   -6.179    -1.748    -2.497    -0.0504            -0.0175            -0.0032
H19   -0.999    0.246     -4.569    -0.0024            -0.0121            0.0031
H20   -3.734    -0.539    -6.491    -0.0097            0.0001             -0.0095

# CC(=O)CC(=O)C[C@@H](O)CC(=O)O

Energy above the relaxed shape: 0.3689 hartree

atom  x (bohr)  y (bohr)  z (bohr)  Fx (hartree/bohr)  Fy (hartree/bohr)  Fz (hartree/bohr)
C1    -2.099    4.964     -5.593    0.0804             0.0878             -0.0756
C2    -0.507    3.545     -3.981    -0.0442            -0.0157            0.0845
O3    0.683     1.761     -4.600    0.0379             -0.0270            -0.0084
C4    -1.129    4.220     -0.856    -0.1158            -0.8702            -0.0852
C5    0.821     2.089     0.532     -0.2767            -0.0251            -0.1174
O6    2.409     3.059     1.362     0.2727             0.1121             0.1332
C7    -0.039    -0.512    0.928     -0.0364            -0.0498            -0.0903
C8    2.003     -2.260    1.509     0.0123             -0.0134            0.0555
O9    2.924     -1.539    4.155     0.0171             0.0448             -0.0317
C10   1.239     -5.166    1.681     0.0107             0.0748             -0.0668
C11   -0.908    -5.545    3.307     0.0595             0.0319             0.0905
O12   -2.607    -6.813    2.911     -0.0949            -0.0652            -0.0438
O13   -0.727    -4.650    5.761     0.0596             0.0615             -0.0125
H14   -3.980    5.140     -5.049    -0.0314            -0.0010            0.0026
H15   -1.084    7.059     -5.150    -0.0339            -0.0430            -0.0160
H16   -1.468    4.600     -7.743    -0.0294            0.0054             0.0482
H17   -3.215    3.179     -0.697    0.0494             0.0428             -0.0030
H18   -0.968    5.583     -0.836    0.0889             0.7582             0.0472
H19   -1.640    -0.774    2.101     -0.0149            0.0098             0.0191
H20   -0.827    -1.390    -1.065    0.0154             0.0298             0.0408
H21   3.482     -1.909    0.170     0.0149             -0.0075            -0.0034
H22   3.474     0.379     4.048     -0.0191            -0.0627            0.0005
H23   2.963     -5.940    2.113     0.0344             -0.0308            0.0277
H24   0.881     -5.809    -0.278    -0.0064            0.0040             0.0113
H25   0.786     -3.204    5.846     -0.0503            -0.0514            -0.0067

# CP(C)[C@@](N)(C#N)COC(F)(F)F

Energy above the relaxed shape: 0.1543 hartree

atom  x (bohr)  y (bohr)  z (bohr)  Fx (hartree/bohr)  Fy (hartree/bohr)  Fz (hartree/bohr)
C1    -2.215    0.688     -4.075    0.0176             -0.0788            -0.0667
P2    1.218     0.698     -3.189    -0.0213            0.0225             -0.0267
C3    1.912     4.343     -3.608    -0.0560            -0.0469            -0.0261
C4    0.974     0.641     0.260     -0.0707            -0.0623            0.0171
N5    3.273     1.003     1.238     0.1325             -0.0352            0.0404
C6    -0.670    2.415     1.261     -0.1896            0.2062             0.0578
N7    -2.385    4.162     1.839     0.1452             -0.1499            -0.0464
C8    -0.354    -1.942    1.297     0.0774             -0.0217            -0.0948
O9    -0.279    -2.250    3.828     0.0215             0.0411             0.0291
C10   -1.011    -4.330    4.745     -0.0243            -0.1106            0.0611
F11   0.238     -6.624    3.943     -0.0132            0.0558             0.0078
F12   -3.501    -4.933    4.230     0.0317             0.0176             0.0111
F13   -0.631    -4.331    7.385     -0.0131            0.0059             -0.0596
H14   -3.405    1.702     -2.891    -0.0217            0.0225             0.0182
H15   -3.004    -1.474    -4.357    0.0208             0.0511             0.0170
H16   -2.283    1.246     -6.172    -0.0004            0.0039             0.0331
H17   0.232     5.301     -2.701    0.0210             -0.0055            -0.0122
H18   1.719     4.449     -5.910    0.0235             0.0080             0.0634
H19   3.526     4.343     -2.336    0.0129             0.0200             -0.0190
H20   4.533     -0.349    0.376     -0.0203            0.0300             0.0157
H21   3.432     0.532     3.173     -0.0078            0.0135             -0.0273
H22   0.958     -3.416    0.347     -0.0211            0.0152             0.0161
H23   -2.104    -2.162    0.469     -0.0444            -0.0024            -0.0091